One bond to hydrogen stretched or pressed: calculated positions (Å) and forces (eV/Å, ±0.009); atoms in the order of the SMILES, hydrogens last

| molecule | bond | relaxed length (Å) | length (Å) | force on H, away from its neighbour (eV/Å) | energy above the relaxed shape (eV) |
| --- | --- | --- | --- | --- | --- |
| C[Si](C)(C)CC(=O)/C=C/C(=O)O | C1–H15 | 1.090 | 1.004 | 3.728 | 0.150 |

# C[Si](C)(C)CC(=O)/C=C/C(=O)O

C1: at (1.035, 2.210, -1.332); force (-1.149, 0.314, 3.308)
Si2: at (1.558, 0.753, -0.299); force (-0.063, 0.042, 0.052)
C3: at (3.410, 0.541, -0.321); force (0.012, 0.002, 0.006)
C4: at (0.946, 0.940, 1.454); force (0.005, -0.027, 0.000)
C5: at (0.804, -0.816, -1.066); force (0.010, -0.003, 0.000)
C6: at (-0.683, -0.735, -1.113); force (0.012, -0.014, 0.031)
O7: at (-1.287, -0.265, -2.059); force (-0.017, 0.014, -0.026)
C8: at (-1.419, -1.210, 0.102); force (-0.003, 0.006, -0.033)
C9: at (-2.752, -1.186, 0.150); force (0.001, -0.010, 0.021)
C10: at (-3.462, -1.665, 1.356); force (0.006, -0.018, 0.026)
O11: at (-2.941, -2.074, 2.363); force (-0.020, 0.017, -0.040)
O12: at (-4.798, -1.592, 1.199); force (0.007, -0.002, 0.020)
H13: at (1.429, 3.141, -0.922); force (-0.029, -0.007, 0.069)
H14: at (-0.051, 2.289, -1.375); force (-0.032, 0.007, 0.075)
H15: at (1.368, 2.121, -2.275); force (1.244, -0.336, -3.498)
H16: at (3.718, -0.328, 0.262); force (-0.004, 0.007, -0.004)
H17: at (3.904, 1.418, 0.101); force (-0.004, -0.005, 0.001)
H18: at (3.778, 0.411, -1.339); force (0.009, -0.005, -0.009)
H19: at (1.195, 0.067, 2.061); force (-0.007, 0.007, 0.005)
H20: at (-0.136, 1.075, 1.490); force (0.010, -0.001, 0.001)
H21: at (1.403, 1.810, 1.926); force (0.003, 0.008, -0.001)
H22: at (1.134, -1.675, -0.479); force (-0.002, 0.001, -0.001)
H23: at (1.189, -0.895, -2.083); force (-0.003, -0.001, -0.001)
H24: at (-0.859, -1.585, 0.949); force (0.013, -0.005, 0.019)
H25: at (-3.331, -0.821, -0.686); force (-0.006, 0.004, -0.007)
H26: at (-5.186, -1.921, 2.020); force (0.008, 0.005, -0.013)